Computed conformers (gas phase, atoms numbered as in the SMILES, hydrogens last, ±0.4 kJ/mol)

CN(CSCF)c1cn(C(=O)O)nn1:

conformer	shape	ΔE (kJ/mol)
1	C1-N2-C3-S4 60°; N2-C3-S4-C5 76°; C3-S4-C5-F6 -83°; C1-N2-C7-C8 9°; C8-N9-C10-O11 1°; hydrogen bond O12-H···N13 2.00 Å	0.0
2	C1-N2-C3-S4 74°; N2-C3-S4-C5 69°; C3-S4-C5-F6 75°; C1-N2-C7-C8 -9°; C8-N9-C10-O11 -1°; hydrogen bond O12-H···N13 2.00 Å	9.7
3	C1-N2-C3-S4 65°; N2-C3-S4-C5 -166°; C3-S4-C5-F6 -73°; C1-N2-C7-C8 10°; C8-N9-C10-O11 1°; hydrogen bond O12-H···N13 2.00 Å	14.7
4	C1-N2-C3-S4 -68°; N2-C3-S4-C5 -111°; C3-S4-C5-F6 -78°; C1-N2-C7-C8 -15°; C8-N9-C10-O11 0°	15.4
5	C1-N2-C3-S4 87°; N2-C3-S4-C5 60°; C3-S4-C5-F6 69°; C1-N2-C7-C8 179°; C8-N9-C10-O11 -1°	22.3

CN(CSc1ccccc1)c1nc[nH]n1:

conformer	shape	ΔE (kJ/mol)
1	C1-N2-C3-S4 61°; N2-C3-S4-C5 71°; C3-S4-C5-C6 -95°; C1-N2-C11-N12 -175°	0.0
2	C1-N2-C3-S4 70°; N2-C3-S4-C5 -83°; C3-S4-C5-C6 123°; C1-N2-C11-N12 -169°	4.7
3	C1-N2-C3-S4 69°; N2-C3-S4-C5 64°; C3-S4-C5-C6 -164°; C1-N2-C11-N12 173°	7.7
4	C1-N2-C3-S4 68°; N2-C3-S4-C5 64°; C3-S4-C5-C6 16°; C1-N2-C11-N12 -16°	10.2
5	C1-N2-C3-S4 68°; N2-C3-S4-C5 62°; C3-S4-C5-C6 -162°; C1-N2-C11-N12 -17°	10.2

CN(CSc1cnccc1S(N)(=O)=O)C(C)(C)COC(F)(F)F:

conformer	shape	ΔE (kJ/mol)
1	C1-N2-C3-S4 -83°; N2-C3-S4-C5 -61°; C3-S4-C5-C6 87°; C9-C10-S11-N12 125°; C10-S11-N12-H32 -134°	0.0
2	C1-N2-C3-S4 -90°; N2-C3-S4-C5 172°; C3-S4-C5-C6 -96°; C9-C10-S11-N12 -125°; C10-S11-N12-H32 71°	4.5
3	C1-N2-C3-S4 -67°; N2-C3-S4-C5 93°; C3-S4-C5-C6 55°; C9-C10-S11-N12 126°; C10-S11-N12-H32 103°	7.9
4	C1-N2-C3-S4 91°; N2-C3-S4-C5 -170°; C3-S4-C5-C6 93°; C9-C10-S11-N12 122°; C10-S11-N12-H32 92°	14.2
5	C1-N2-C3-S4 60°; N2-C3-S4-C5 -178°; C3-S4-C5-C6 89°; C9-C10-S11-N12 -2°; C10-S11-N12-H32 -116°	20.1

CN(CSc1ncccn1)c1ccsc1:

conformer	shape	ΔE (kJ/mol)
1	C1-N2-C3-S4 62°; N2-C3-S4-C5 98°; C3-S4-C5-N6 14°; C1-N2-C11-C12 170°	0.0
2	C1-N2-C3-S4 -71°; N2-C3-S4-C5 101°; C3-S4-C5-N6 -179°; C1-N2-C11-C12 -37°	0.8
3	C1-N2-C3-S4 74°; N2-C3-S4-C5 -177°; C3-S4-C5-N6 0°; C1-N2-C11-C12 -174°	5.3
4	C1-N2-C3-S4 -72°; N2-C3-S4-C5 172°; C3-S4-C5-N6 -177°; C1-N2-C11-C12 -32°	7.2

CN(C[N+](=O)[O-])[C@@]12CCCC[C@@H]1CCC2:

conformer	shape	ΔE (kJ/mol)
1	C1-N2-C3-N4 -79°; N2-C3-N4-O5 53°; C1-N2-C7-C8 -169°; N2 on C7 axial; C15 on C7 equatorial; C13 on C12 axial	0.0
2	C1-N2-C3-N4 -94°; N2-C3-N4-O5 88°; C1-N2-C7-C8 -77°; N2 on C7 equatorial; C15 on C7 axial; C13 on C12 equatorial	10.5
3	C1-N2-C3-N4 -91°; N2-C3-N4-O5 -68°; C1-N2-C7-C8 -77°; N2 on C7 equatorial; C15 on C7 axial; C13 on C12 equatorial	10.7
4	C1-N2-C3-N4 96°; N2-C3-N4-O5 -86°; C1-N2-C7-C8 -159°; N2 on C7 axial; C15 on C7 equatorial; C13 on C12 axial	11.7
5	C1-N2-C3-N4 93°; N2-C3-N4-O5 84°; C1-N2-C7-C8 75°; N2 on C7 equatorial; C15 on C7 axial; C13 on C12 equatorial	11.9

CN(C[N+](=O)[O-])[C@@]12CCCC[C@H]1CCC2:

conformer	shape	ΔE (kJ/mol)
1	C1-N2-C3-N4 -77°; N2-C3-N4-O5 63°; C1-N2-C7-C8 -172°; N2 on C7 axial; C15 on C7 equatorial; C13 on C12 equatorial	0.0
2	C1-N2-C3-N4 -77°; N2-C3-N4-O5 -168°; C1-N2-C7-C8 51°; N2 on C7 axial; C15 on C7 equatorial; C13 on C12 equatorial	1.6
3	C1-N2-C3-N4 -87°; N2-C3-N4-O5 -178°; C1-N2-C7-C8 70°; N2 on C7 axial; C15 on C7 equatorial; C13 on C12 equatorial	3.3
4	C1-N2-C3-N4 72°; N2-C3-N4-O5 159°; C1-N2-C7-C8 -95°; N2 on C7 axial; C15 on C7 equatorial; C13 on C12 equatorial	4.1
5	C1-N2-C3-N4 93°; N2-C3-N4-O5 89°; C1-N2-C7-C8 -156°; N2 on C7 axial; C15 on C7 equatorial; C13 on C12 equatorial	9.6